Calculated conformers (isolated molecules, atoms numbered as in the SMILES, hydrogens last, ±0.004 eV)

C#CN(O)[C@]1(N(C(=O)c2cncnn2)C(F)F)CC[C@H]([N+](=O)[O-])S1

| conformer | shape | relative energy (eV) |
| --- | --- | --- |
| 1 | C2-N3-O4-H26 120°; C2-N3-C5-N6 85°; N3-C5-N6-C7 87°; C5-N6-C7-O8 0°; N6-C7-C9-C10 146°; hydrogen bond O4-H···O22 2.23 Å | 0.000 |
| 2 | C2-N3-O4-H26 -64°; C2-N3-C5-N6 -58°; N3-C5-N6-C7 -58°; C5-N6-C7-O8 -18°; N6-C7-C9-C10 161°; hydrogen bond O4-H···O22 2.08 Å | 0.026 |
| 3 | C2-N3-O4-H26 132°; C2-N3-C5-N6 56°; N3-C5-N6-C7 -171°; C5-N6-C7-O8 1°; N6-C7-C9-C10 101°; hydrogen bond O4-H···O23 2.26 Å | 0.030 |
| 4 | C2-N3-O4-H26 124°; C2-N3-C5-N6 -164°; N3-C5-N6-C7 -172°; C5-N6-C7-O8 -6°; N6-C7-C9-C10 159° | 0.043 |
| 5 | C2-N3-O4-H26 115°; C2-N3-C5-N6 -65°; N3-C5-N6-C7 -27°; C5-N6-C7-O8 163°; N6-C7-C9-C10 140° | 0.084 |

C#CN(O)[C@]1(N(C(=O)c2cncnn2)C(F)F)CC[C@@H]([N+](=O)[O-])S1

| conformer | shape | relative energy (eV) |
| --- | --- | --- |
| 1 | C2-N3-O4-H26 124°; C2-N3-C5-N6 -164°; N3-C5-N6-C7 -172°; C5-N6-C7-O8 -7°; N6-C7-C9-C10 163° | 0.000 |
| 2 | C2-N3-O4-H26 -130°; C2-N3-C5-N6 166°; N3-C5-N6-C7 -62°; C5-N6-C7-O8 -15°; N6-C7-C9-C10 146° | 0.002 |
| 3 | C2-N3-O4-H26 116°; C2-N3-C5-N6 -65°; N3-C5-N6-C7 -28°; C5-N6-C7-O8 163°; N6-C7-C9-C10 142° | 0.016 |
| 4 | C2-N3-O4-H26 -81°; C2-N3-C5-N6 47°; N3-C5-N6-C7 76°; C5-N6-C7-O8 -24°; N6-C7-C9-C10 165°; hydrogen bond O4-H···O8 1.82 Å | 0.112 |
| 5 | C2-N3-O4-H26 -82°; C2-N3-C5-N6 173°; N3-C5-N6-C7 -90°; C5-N6-C7-O8 11°; N6-C7-C9-C10 -145°; hydrogen bond O4-H···O8 2.08 Å | 0.123 |

O=C(c1nccc(C(F)F)n1)N(B(O)O)c1ccccn1

| conformer | shape | relative energy (eV) |
| --- | --- | --- |
| 1 | O1-C2-C3-N4 126°; C6-C7-C8-F9 57°; O1-C2-N12-B13 -4°; C2-N12-B13-O14 180°; N12-B13-O14-H25 -178°; hydrogen bond O15-H···O1 1.79 Å | 0.000 |
| 2 | O1-C2-C3-N4 48°; C6-C7-C8-F9 114°; O1-C2-N12-B13 4°; C2-N12-B13-O14 -180°; N12-B13-O14-H25 178°; hydrogen bond O15-H···O1 1.79 Å | 0.099 |
| 3 | O1-C2-C3-N4 -55°; C6-C7-C8-F9 46°; O1-C2-N12-B13 170°; C2-N12-B13-O14 154°; N12-B13-O14-H25 -4°; hydrogen bond O14-H···N21 1.84 Å | 0.109 |
| 4 | O1-C2-C3-N4 45°; C6-C7-C8-F9 -75°; O1-C2-N12-B13 -143°; C2-N12-B13-O14 178°; N12-B13-O14-H25 -7°; hydrogen bond O14-H···N21 1.75 Å | 0.144 |
| 5 | O1-C2-C3-N4 -113°; C6-C7-C8-F9 -123°; O1-C2-N12-B13 -152°; C2-N12-B13-O14 166°; N12-B13-O14-H25 -9°; hydrogen bond O14-H···N21 1.78 Å | 0.268 |

CN(C)CO[C@H]1CC[C@H](CN)[C@]1(Cl)Br

| conformer | shape | relative energy (eV) |
| --- | --- | --- |
| 1 | C1-N2-C4-O5 64°; N2-C4-O5-C6 -112°; C4-O5-C6-C7 149°; C8-C9-C10-N11 66°; C9-C10-N11-H31 172° | 0.000 |
| 2 | C1-N2-C4-O5 -67°; N2-C4-O5-C6 -71°; C4-O5-C6-C7 141°; C8-C9-C10-N11 66°; C9-C10-N11-H31 171° | 0.011 |
| 3 | C1-N2-C4-O5 62°; N2-C4-O5-C6 177°; C4-O5-C6-C7 137°; C8-C9-C10-N11 177°; C9-C10-N11-H31 -54° | 0.013 |
| 4 | C1-N2-C4-O5 -63°; N2-C4-O5-C6 174°; C4-O5-C6-C7 88°; C8-C9-C10-N11 65°; C9-C10-N11-H31 171° | 0.029 |
| 5 | C1-N2-C4-O5 -64°; N2-C4-O5-C6 130°; C4-O5-C6-C7 81°; C8-C9-C10-N11 66°; C9-C10-N11-H31 -60° | 0.063 |

CN(C)CO[C@H]1CC[C@H](CN)[C@@]1(Cl)Br

| conformer | shape | relative energy (eV) |
| --- | --- | --- |
| 1 | C1-N2-C4-O5 168°; N2-C4-O5-C6 -69°; C4-O5-C6-C7 137°; C8-C9-C10-N11 66°; C9-C10-N11-H31 70° | 0.000 |
| 2 | C1-N2-C4-O5 -63°; N2-C4-O5-C6 179°; C4-O5-C6-C7 90°; C8-C9-C10-N11 65°; C9-C10-N11-H31 70° | 0.003 |
| 3 | C1-N2-C4-O5 65°; N2-C4-O5-C6 178°; C4-O5-C6-C7 90°; C8-C9-C10-N11 65°; C9-C10-N11-H31 -59° | 0.021 |
| 4 | C1-N2-C4-O5 -63°; N2-C4-O5-C6 175°; C4-O5-C6-C7 78°; C8-C9-C10-N11 -59°; C9-C10-N11-H31 -87° | 0.064 |

CN(C)CO[C@H]1CC[C@@H](CN)[C@@]1(Cl)Br

| conformer | shape | relative energy (eV) |
| --- | --- | --- |
| 1 | C1-N2-C4-O5 -65°; N2-C4-O5-C6 -163°; C4-O5-C6-C7 168°; C8-C9-C10-N11 -180°; C9-C10-N11-H31 53° | 0.000 |
| 2 | C1-N2-C4-O5 -171°; N2-C4-O5-C6 65°; C4-O5-C6-C7 77°; C8-C9-C10-N11 -67°; C9-C10-N11-H31 171° | 0.015 |
| 3 | C1-N2-C4-O5 -63°; N2-C4-O5-C6 179°; C4-O5-C6-C7 75°; C8-C9-C10-N11 -67°; C9-C10-N11-H31 -74° | 0.015 |
| 4 | C1-N2-C4-O5 65°; N2-C4-O5-C6 -107°; C4-O5-C6-C7 147°; C8-C9-C10-N11 -65°; C9-C10-N11-H31 -59° | 0.025 |
| 5 | C1-N2-C4-O5 66°; N2-C4-O5-C6 65°; C4-O5-C6-C7 77°; C8-C9-C10-N11 -168°; C9-C10-N11-H31 -66° | 0.031 |